Electron affinities of radicals, calculated (gas phase, 298.15 K, ±0.02 eV)

radical: anion; electron affinity (eV)
O=C1C=CC=C[C]1Br: O=c1cccc[c-]1Br; 2.624
FCC=CC[S]: FCC=CC[S-]; 2.334
C[C]1CC(CO)OC1=O: C[C-]1CC(CO)OC1=O; 1.729
CC1CC(C[O])OC1=O: CC1CC(C[O-])OC1=O; 2.530
[O]CCc1nnno1: [O-]CCc1nnno1; 2.606
CC1[CH]C(=O)N1: CC1[CH-]C(=O)N1; 1.708
CC1CC(=O)[N]1: CC1CC(=O)[N-]1; 2.748